Calculated acidities (isolated molecules, 298.15 K, ±0.5 kcal/mol)

**NCCCCCC(N)=O**

| ion formed | atom | deprotonation enthalpy (kcal/mol) |
| --- | --- | --- |
| [NH-]C(=O)CCCCCN | N | 359.5 |
| NCCCC[CH-]C(N)=O | C | 374.0 |

**CCC1CCCC1CN**

| ion formed | atom | deprotonation enthalpy (kcal/mol) |
| --- | --- | --- |
| CCC1CCCC1C[NH-] | N | 394.0 |